# Bond lengths and angles, calculated (gas phase, atoms numbered as in the SMILES, hydrogens last)

## C[Si](C)(C)Cc1cccc(CC#N)c1

bond	length (Å)
C1-Si2	1.867
Si2-C3	1.869
Si2-C4	1.865
Si2-C5	1.891
C5-C6	1.498
C6:C7	1.397
C7:C8	1.389
C8:C9	1.390
C9:C10	1.392
C10-C11	1.514
C11-C12	1.463
C12#N13	1.156
C10:C14	1.391
C14:C6	1.396

angle	value (degrees)
C1-Si2-C3	110.1
C1-Si2-C4	110.2
C1-Si2-C5	109.1
C3-Si2-C4	109.9
C3-Si2-C5	107.9
C4-Si2-C5	109.6
Si2-C5-C6	112.7
C5-C6-C7	121.2
C5-C6-C14	120.5
C7-C6-C14	118.2
C6-C7-C8	120.8
C7-C8-C9	120.3
C8-C9-C10	119.7
C9-C10-C11	119.4

## C[Si](C)(C)Cc1cccc(CCl)c1

bond	length (Å)
C1-Si2	1.866
Si2-C3	1.867
Si2-C4	1.869
Si2-C5	1.890
C5-C6	1.499
C6:C7	1.398
C7:C8	1.389
C8:C9	1.390
C9:C10	1.392
C10-C11	1.493
C11-Cl12	1.801
C10:C13	1.393
C13:C6	1.395

angle	value (degrees)
C1-Si2-C3	110.0
C1-Si2-C4	110.0
C1-Si2-C5	109.5
C3-Si2-C4	110.0
C3-Si2-C5	109.1
C4-Si2-C5	108.3
Si2-C5-C6	112.3
C5-C6-C7	121.1
C5-C6-C13	120.8
C7-C6-C13	118.1
C6-C7-C8	120.9
C7-C8-C9	120.3
C8-C9-C10	119.7
C9-C10-C11	120.5

## C[Si](C)(C)Cc1cccc(CO)c1

bond	length (Å)
C1-Si2	1.869
Si2-C3	1.867
Si2-C4	1.867
Si2-C5	1.889
C5-C6	1.500
C6:C7	1.399
C7:C8	1.388
C8:C9	1.392
C9:C10	1.391
C10-C11	1.506
C11-O12	1.421
C10:C13	1.395
C13:C6	1.394

angle	value (degrees)
C1-Si2-C3	110.0
C1-Si2-C4	110.0
C1-Si2-C5	108.4
C3-Si2-C4	109.8
C3-Si2-C5	109.3
C4-Si2-C5	109.3
Si2-C5-C6	112.7
C5-C6-C7	120.8
C5-C6-C13	120.9
C7-C6-C13	118.2
C6-C7-C8	120.8
C7-C8-C9	120.2
C8-C9-C10	120.0
C9-C10-C11	120.7

## C[Si](C)(C)Cc1cccc(S(C)(=O)=O)c1

bond	length (Å)
C1-Si2	1.865
Si2-C3	1.868
Si2-C4	1.867
Si2-C5	1.893
C5-C6	1.497
C6:C7	1.398
C7:C8	1.391
C8:C9	1.390
C9:C10	1.390
C10-S11	1.764
S11-C12	1.768
S11=O13	1.433
S11=O14	1.434
C10:C15	1.390
C15:C6	1.396

angle	value (degrees)
C1-Si2-C3	110.3
C1-Si2-C4	110.1
C1-Si2-C5	109.3
C3-Si2-C4	110.3
C3-Si2-C5	108.0
C4-Si2-C5	108.8
Si2-C5-C6	112.5
C5-C6-C7	121.2
C5-C6-C15	120.7
C7-C6-C15	118.0
C6-C7-C8	121.5
C7-C8-C9	120.3
C8-C9-C10	118.2
C9-C10-S11	119.3